Calculated reaction thermochemistry (isolated molecules, 298.15 K, ±3 kJ/mol)

reaction: type, ΔH (kJ/mol)
CN(C)CC=Cc1cccc(-c2ccccc2)c1 + Br ⇌ CN(C)CCC(Br)c1cccc(-c2ccccc2)c1: addition of hydrogen bromide to the C=C bond, -66.7
CN(C)CC=Cc1cccc(-c2ccccc2)c1 + ClCl ⇌ CN(C)CC=Cc1ccc(Cl)c(-c2ccccc2)c1 + Cl: chlorination of the aromatic ring, -116.0
CN(C)CC=Cc1cccc(-c2ccccc2)c1 + Cl ⇌ CN(C)CCC(Cl)c1cccc(-c2ccccc2)c1: addition of hydrogen chloride to the C=C bond, -52.9
CN(C)CC=Cc1cccc(-c2ccccc2)c1 + ClCl ⇌ CN(C)C(Cl)C=Cc1cccc(-c2ccccc2)c1 + Cl: chlorination of a saturated carbon, -144.1
CN(C)CC=Cc1cccc(-c2ccccc2)c1 + C ⇌ C=Cc1cccc(-c2ccccc2)c1 + CCN(C)C: exchange of groups with methane, 24.3
CN(C)CC=Cc1cccc(-c2ccccc2)c1 + Cl ⇌ CN(C)CC(Cl)Cc1cccc(-c2ccccc2)c1: addition of hydrogen chloride to the C=C bond, -57.6
CN(C)CC=Cc1cccc(-c2ccccc2)c1 + O[N+](=O)[O-] ⇌ CN(C)CC=Cc1cc(-c2ccccc2)ccc1[N+](=O)[O-] + O: nitration of the aromatic ring with nitric acid, -116.0
CN(C)CC=Cc1cccc(-c2ccccc2)c1 + BrBr ⇌ CN(C)CC(Br)C(Br)c1cccc(-c2ccccc2)c1: addition of bromine to the C=C bond, -101.2
CC(C)c1cccc2cc(S)[nH]c12 + O[N+](=O)[O-] ⇌ CC(C)c1cccc2c([N+](=O)[O-])c(S)[nH]c12 + O: nitration of the aromatic ring with nitric acid, -134.8
CC(C)c1cccc2cc(S)[nH]c12 + ClCl ⇌ CC(C)(Cl)c1cccc2cc(S)[nH]c12 + Cl: chlorination of a saturated carbon, -138.7
CC(C)c1cccc2cc(S)[nH]c12 + C ⇌ CCC + Cc1cccc2cc(S)[nH]c12: exchange of groups with methane, 11.4
CC(C)c1cccc2cc(S)[nH]c12 + O[N+](=O)[O-] ⇌ CC(C)c1ccc([N+](=O)[O-])c2cc(S)[nH]c12 + O: nitration of the aromatic ring with nitric acid, -131.7
CC(C)c1cccc2cc(S)[nH]c12 + C ⇌ CC + CCc1cccc2cc(S)[nH]c12: exchange of groups with methane, 12.8
CC(C)c1cccc2cc(S)[nH]c12 + ClCl ⇌ CC(CCl)c1cccc2cc(S)[nH]c12 + Cl: chlorination of a saturated carbon, -123.6
CC(C)c1cccc2cc(S)[nH]c12 + ClCl ⇌ CC(C)c1ccc(Cl)c2cc(S)[nH]c12 + Cl: chlorination of the aromatic ring, -126.2
CC(C)c1cccc2cc(S)[nH]c12 + ClCl ⇌ CC(C)c1c(Cl)ccc2cc(S)[nH]c12 + Cl: chlorination of the aromatic ring, -120.4
C=Cc1ncc(C)cn1 + C=CC=C ⇌ Cc1cnc(C2CC=CCC2)nc1: Diels-Alder reaction with 1,3-butadiene, -158.4
C=Cc1ncc(C)cn1 + [H][H] ⇌ CCc1ncc(C)cn1: hydrogenation of the C=C bond, -119.1
C=Cc1ncc(C)cn1 + ClCl ⇌ C=Cc1ncc(CCl)cn1 + Cl: chlorination of a saturated carbon, -109.3
C=Cc1ncc(C)cn1 + O ⇌ Cc1cnc(C(C)O)nc1: addition of water to the C=C bond, -48.0
C=Cc1ncc(C)cn1 + Cl ⇌ Cc1cnc(C(C)Cl)nc1: addition of hydrogen chloride to the C=C bond, -55.5
C=Cc1ncc(C)cn1 + ClCl ⇌ C=Cc1ncc(C)c(Cl)n1 + Cl: chlorination of the aromatic ring, -134.7
C=Cc1ncc(C)cn1 + Br ⇌ Cc1cnc(C(C)Br)nc1: addition of hydrogen bromide to the C=C bond, -66.1
C=Cc1ncc(C)cn1 + O ⇌ Cc1cnc(CCO)nc1: addition of water to the C=C bond, -38.5
CC(=O)Nc1cccc2ccc(S)cc12 + ClCl ⇌ CC(=O)Nc1cccc2c(Cl)cc(S)cc12 + Cl: chlorination of the aromatic ring, -119.5
CC(=O)Nc1cccc2ccc(S)cc12 + ClCl ⇌ CC(=O)Nc1cccc2cc(Cl)c(S)cc12 + Cl: chlorination of the aromatic ring, -119.7
CC(=O)Nc1cccc2ccc(S)cc12 + O[N+](=O)[O-] ⇌ CC(=O)Nc1cccc2cc([N+](=O)[O-])c(S)cc12 + O: nitration of the aromatic ring with nitric acid, -111.4
CC(=O)Nc1cccc2ccc(S)cc12 + O[N+](=O)[O-] ⇌ CC(=O)Nc1cccc2ccc(S)c([N+](=O)[O-])c12 + O: nitration of the aromatic ring with nitric acid, -98.8
CC(=O)Nc1cccc2ccc(S)cc12 + O ⇌ CC(=O)O + Nc1cccc2ccc(S)cc12: hydrolysis of the C(=O)-N bond, 1.5
CC(=O)Nc1cccc2ccc(S)cc12 + ClCl ⇌ O=C(CCl)Nc1cccc2ccc(S)cc12 + Cl: chlorination of a saturated carbon, -114.1
CC(=O)Nc1cccc2ccc(S)cc12 + C ⇌ CC + O=CNc1cccc2ccc(S)cc12: exchange of groups with methane, 36.6
COc1ccc(NC(C)=O)o1 + O[N+](=O)[O-] ⇌ COc1cc([N+](=O)[O-])c(NC(C)=O)o1 + O: nitration of the aromatic ring with nitric acid, -121.6
COc1ccc(NC(C)=O)o1 + C ⇌ CC + COc1ccc(NC=O)o1: exchange of groups with methane, 37.1
COc1ccc(NC(C)=O)o1 + ClCl ⇌ COc1cc(Cl)c(NC(C)=O)o1 + Cl: chlorination of the aromatic ring, -113.0
COc1ccc(NC(C)=O)o1 + O ⇌ CC(=O)O + COc1ccc(N)o1: hydrolysis of the C(=O)-N bond, 11.0
COc1ccc(NC(C)=O)o1 + O[N+](=O)[O-] ⇌ COc1oc(NC(C)=O)cc1[N+](=O)[O-] + O: nitration of the aromatic ring with nitric acid, -107.1
COc1ccc(NC(C)=O)o1 + ClCl ⇌ CC(=O)Nc1ccc(OCCl)o1 + Cl: chlorination of a saturated carbon, -121.0
COc1ccc(NC(C)=O)o1 + ClCl ⇌ COc1ccc(NC(=O)CCl)o1 + Cl: chlorination of a saturated carbon, -111.9
COc1ccc(NC(C)=O)o1 + ClCl ⇌ COc1oc(NC(C)=O)cc1Cl + Cl: chlorination of the aromatic ring, -98.3
CC(=O)Nc1cnccc1Cc1ccccc1 + ClCl ⇌ CC(=O)Nc1cnccc1Cc1ccc(Cl)cc1 + Cl: chlorination of the aromatic ring, -123.7
CC(=O)Nc1cnccc1Cc1ccccc1 + O[N+](=O)[O-] ⇌ CC(=O)Nc1cnccc1Cc1cccc([N+](=O)[O-])c1 + O: nitration of the aromatic ring with nitric acid, -129.8
CC(=O)Nc1cnccc1Cc1ccccc1 + O ⇌ CC(=O)O + Nc1cnccc1Cc1ccccc1: hydrolysis of the C(=O)-N bond, 1.4
CC(=O)Nc1cnccc1Cc1ccccc1 + ClCl ⇌ CC(=O)Nc1cnccc1Cc1ccccc1Cl + Cl: chlorination of the aromatic ring, -122.9
CC(=O)Nc1cnccc1Cc1ccccc1 + C ⇌ CC(=O)Nc1cnccc1C + Cc1ccccc1: exchange of groups with methane, 16.1
CC(=O)Nc1cnccc1Cc1ccccc1 + ClCl ⇌ CC(=O)Nc1cnccc1C(Cl)c1ccccc1 + Cl: chlorination of a saturated carbon, -116.8
CC(=O)Nc1cnccc1Cc1ccccc1 + ClCl ⇌ O=C(CCl)Nc1cnccc1Cc1ccccc1 + Cl: chlorination of a saturated carbon, -113.1
CC(=O)Nc1cnccc1Cc1ccccc1 + O[N+](=O)[O-] ⇌ CC(=O)Nc1cncc([N+](=O)[O-])c1Cc1ccccc1 + O: nitration of the aromatic ring with nitric acid, -110.0
CC(C)CC(C)C(F)(F)F + C ⇌ CCC + CCC(C)C(F)(F)F: exchange of groups with methane, 17.8
CC(C)CC(C)C(F)(F)F + ClCl ⇌ CC(C)CC(CCl)C(F)(F)F + Cl: chlorination of a saturated carbon, -107.8
CC(C)CC(C)C(F)(F)F + C ⇌ CC + CCCC(C)C(F)(F)F: exchange of groups with methane, 17.6
CC(C)CC(C)C(F)(F)F + ClCl ⇌ CC(C)C(Cl)C(C)C(F)(F)F + Cl: chlorination of a saturated carbon, -115.9
C=C(C)NC(C(C)=O)C(=O)O + BrBr ⇌ CC(=O)C(NC(C)(Br)CBr)C(=O)O: addition of bromine to the C=C bond, -114.9
C=C(C)NC(C(C)=O)C(=O)O + Cl ⇌ CC(=O)C(NC(C)(C)Cl)C(=O)O: addition of hydrogen chloride to the C=C bond, -53.2
C=C(C)NC(C(C)=O)C(=O)O + Br ⇌ CC(=O)C(NC(C)(C)Br)C(=O)O: addition of hydrogen bromide to the C=C bond, -75.9
C=C(C)NC(C(C)=O)C(=O)O + O ⇌ C=C(C)NC(C(=O)O)C(C)(O)O: hydration of the carbonyl group, -26.0
C=C(C)NC(C(C)=O)C(=O)O + NO ⇌ C=C(C)NC(C(=O)O)C(C)=NO + O: oxime formation, -39.9
C=C(C)NC(C(C)=O)C(=O)O + [H][H] ⇌ C=C(C)NC(C(=O)O)C(C)O: hydrogenation of the C=O bond, -61.2
C=C(C)NC(C(C)=O)C(=O)O + CN ⇌ C=C(C)NC(C(C)=O)C(=O)NC + O: condensation of the acid with methylamine, -44.3
C=C(C)NC(C(C)=O)C(=O)O + CN ⇌ C=C(C)NC(C(=O)O)C(C)=NC + O: imine formation with methylamine, -9.0